Computed conformers (isolated molecules, atoms numbered as in the SMILES, hydrogens last, ±0.4 kJ/mol)

**NC(=O)[C@@H](Br)C[C@H]1CO1**

conformer	shape	relative energy (kJ/mol)
1	H10-N1-C2-O3 -3°; N1-C2-C4-Br5 -5°; C2-C4-C6-C7 170°; C4-C6-C7-C8 -133°	0.0
2	H10-N1-C2-O3 7°; N1-C2-C4-Br5 39°; C2-C4-C6-C7 170°; C4-C6-C7-C8 -135°	0.3
3	H10-N1-C2-O3 -3°; N1-C2-C4-Br5 -6°; C2-C4-C6-C7 -61°; C4-C6-C7-C8 92°	0.6
4	H10-N1-C2-O3 -2°; N1-C2-C4-Br5 -3°; C2-C4-C6-C7 -60°; C4-C6-C7-C8 -156°	5.0
5	H10-N1-C2-O3 162°; N1-C2-C4-Br5 61°; C2-C4-C6-C7 68°; C4-C6-C7-C8 82°	5.4

**NC(=O)[C@@H](Br)CCF**

conformer	shape	relative energy (kJ/mol)
1	H9-N1-C2-O3 -4°; N1-C2-C4-Br5 -8°; C2-C4-C6-C7 169°; C4-C6-C7-F8 -58°	0.0
2	H9-N1-C2-O3 163°; N1-C2-C4-Br5 69°; C2-C4-C6-C7 71°; C4-C6-C7-F8 62°	0.2
3	H9-N1-C2-O3 163°; N1-C2-C4-Br5 63°; C2-C4-C6-C7 175°; C4-C6-C7-F8 -58°	0.5
4	H9-N1-C2-O3 -169°; N1-C2-C4-Br5 -27°; C2-C4-C6-C7 70°; C4-C6-C7-F8 66°	3.3
5	H9-N1-C2-O3 -4°; N1-C2-C4-Br5 -18°; C2-C4-C6-C7 170°; C4-C6-C7-F8 -174°	4.9